**Enthalpies of homolysis (computed, gas phase, 298.15 K, some bonds left out, machine-learned potential, ±0.5 kcal/mol)**

**OOCC(O)CCc1ccccc1**

{"bond": "C-H", "radicals_formed": "OOCC(O)CCc1[c]cccc1 + hydrogen atom ([H])", "enthalpy_of_homolysis_kcal_per_mol": 112.9}
{"bond": "C-H", "radicals_formed": "OOCC(O)CCc1cc[c]cc1 + hydrogen atom ([H])", "enthalpy_of_homolysis_kcal_per_mol": 112.8}
{"bond": "C-H", "radicals_formed": "OOCC(O)CCc1c[c]ccc1 + hydrogen atom ([H])", "enthalpy_of_homolysis_kcal_per_mol": 112.4}
{"bond": "O-H", "radicals_formed": "[O]C(CCc1ccccc1)COO + hydrogen atom ([H])", "enthalpy_of_homolysis_kcal_per_mol": 108.4}
{"bond": "C-C", "radicals_formed": "[CH2]CC(O)COO + phenyl radical ([c]1ccccc1)", "enthalpy_of_homolysis_kcal_per_mol": 103.5}
{"bond": "C-H", "radicals_formed": "OOCC(O)[CH]Cc1ccccc1 + hydrogen atom ([H])", "enthalpy_of_homolysis_kcal_per_mol": 100.5}
{"bond": "C-O", "radicals_formed": "OOC[CH]CCc1ccccc1 + hydroxyl radical ([OH])", "enthalpy_of_homolysis_kcal_per_mol": 98.4}
{"bond": "C-H", "radicals_formed": "OOC[C](O)CCc1ccccc1 + hydrogen atom ([H])", "enthalpy_of_homolysis_kcal_per_mol": 94.5}
{"bond": "C-H", "radicals_formed": "OOCC(O)C[CH]c1ccccc1 + hydrogen atom ([H])", "enthalpy_of_homolysis_kcal_per_mol": 89.6}
{"bond": "C-C", "radicals_formed": "O[CH]COO + [CH2]Cc1ccccc1", "enthalpy_of_homolysis_kcal_per_mol": 87.9}
{"bond": "O-H", "radicals_formed": "[O]OCC(O)CCc1ccccc1 + hydrogen atom ([H])", "enthalpy_of_homolysis_kcal_per_mol": 85.8}
{"bond": "C-C", "radicals_formed": "[CH2]C(O)COO + benzyl radical ([CH2]c1ccccc1)", "enthalpy_of_homolysis_kcal_per_mol": 79.0}
{"bond": "C-O", "radicals_formed": "[O]O + [CH2]C(O)CCc1ccccc1", "enthalpy_of_homolysis_kcal_per_mol": 71.9}
{"bond": "O-O", "radicals_formed": "hydroxyl radical ([OH]) + [O]CC(O)CCc1ccccc1", "enthalpy_of_homolysis_kcal_per_mol": 44.2}

**[N-]=[N+]=CCC(O)CC(=O)O**

{"bond": "O-H", "radicals_formed": "[N-]=[N+]=CCC(O)CC([O])=O + hydrogen atom ([H])", "enthalpy_of_homolysis_kcal_per_mol": 111.9}
{"bond": "C-O", "radicals_formed": "[N-]=[N+]=CCC(O)C[C]=O + hydroxyl radical ([OH])", "enthalpy_of_homolysis_kcal_per_mol": 110.6}
{"bond": "O-H", "radicals_formed": "[N-]=[N+]=CCC([O])CC(=O)O + hydrogen atom ([H])", "enthalpy_of_homolysis_kcal_per_mol": 108.5}
{"bond": "C-O", "radicals_formed": "[N-]=[N+]=CC[CH]CC(=O)O + hydroxyl radical ([OH])", "enthalpy_of_homolysis_kcal_per_mol": 98.5}
{"bond": "C-H", "radicals_formed": "[N-]=[N+]=[C]CC(O)CC(=O)O + hydrogen atom ([H])", "enthalpy_of_homolysis_kcal_per_mol": 96.5}
{"bond": "C-H", "radicals_formed": "[N-]=[N+]=CCC(O)[CH]C(=O)O + hydrogen atom ([H])", "enthalpy_of_homolysis_kcal_per_mol": 96.4}
{"bond": "C-C", "radicals_formed": "[CH2]C(O)CC=[N+]=[N-] + O=[C]O", "enthalpy_of_homolysis_kcal_per_mol": 95.7}
{"bond": "C-H", "radicals_formed": "[N-]=[N+]=CC[C](O)CC(=O)O + hydrogen atom ([H])", "enthalpy_of_homolysis_kcal_per_mol": 94.1}
{"bond": "C-C", "radicals_formed": "[CH]=[N+]=[N-] + [CH2]C(O)CC(=O)O", "enthalpy_of_homolysis_kcal_per_mol": 87.5}
{"bond": "C-C", "radicals_formed": "[N-]=[N+]=CC[CH]O + [CH2]C(=O)O", "enthalpy_of_homolysis_kcal_per_mol": 85.0}
{"bond": "C-H", "radicals_formed": "[N-]=[N+]=C[CH]C(O)CC(=O)O + hydrogen atom ([H])", "enthalpy_of_homolysis_kcal_per_mol": 75.9}
{"bond": "C-C", "radicals_formed": "[CH2]C=[N+]=[N-] + O=C(O)C[CH]O", "enthalpy_of_homolysis_kcal_per_mol": 69.1}

**[N-]=[N+]=NC(=O)CC(O)CC(=O)O**

{"bond": "O-H", "radicals_formed": "[N-]=[N+]=NC(=O)CC(O)CC([O])=O + hydrogen atom ([H])", "enthalpy_of_homolysis_kcal_per_mol": 110.7}
{"bond": "C-O", "radicals_formed": "[N-]=[N+]=NC(=O)CC(O)C[C]=O + hydroxyl radical ([OH])", "enthalpy_of_homolysis_kcal_per_mol": 110.0}
{"bond": "O-H", "radicals_formed": "[N-]=[N+]=NC(=O)CC([O])CC(=O)O + hydrogen atom ([H])", "enthalpy_of_homolysis_kcal_per_mol": 109.5}
{"bond": "C-O", "radicals_formed": "[N-]=[N+]=NC(=O)C[CH]CC(=O)O + hydroxyl radical ([OH])", "enthalpy_of_homolysis_kcal_per_mol": 97.9}
{"bond": "C-H", "radicals_formed": "[N-]=[N+]=NC(=O)CC(O)[CH]C(=O)O + hydrogen atom ([H])", "enthalpy_of_homolysis_kcal_per_mol": 95.7}
{"bond": "C-H", "radicals_formed": "[N-]=[N+]=NC(=O)[CH]C(O)CC(=O)O + hydrogen atom ([H])", "enthalpy_of_homolysis_kcal_per_mol": 94.9}
{"bond": "C-H", "radicals_formed": "[N-]=[N+]=NC(=O)C[C](O)CC(=O)O + hydrogen atom ([H])", "enthalpy_of_homolysis_kcal_per_mol": 94.3}
{"bond": "C-C", "radicals_formed": "[CH2]C(O)CC(=O)N=[N+]=[N-] + O=[C]O", "enthalpy_of_homolysis_kcal_per_mol": 94.2}
{"bond": "C-C", "radicals_formed": "[N-]=[N+]=N[C]=O + [CH2]C(O)CC(=O)O", "enthalpy_of_homolysis_kcal_per_mol": 91.2}
{"bond": "C-C", "radicals_formed": "[N-]=[N+]=NC(=O)C[CH]O + [CH2]C(=O)O", "enthalpy_of_homolysis_kcal_per_mol": 83.6}
{"bond": "C-C", "radicals_formed": "[CH2]C(=O)N=[N+]=[N-] + O=C(O)C[CH]O", "enthalpy_of_homolysis_kcal_per_mol": 82.4}
{"bond": "C-N", "radicals_formed": "[N]=[N+]=[N-] + O=[C]CC(O)CC(=O)O", "enthalpy_of_homolysis_kcal_per_mol": 78.7}

**[N-]=[N+]=NC(=O)CC(O)CC=O**

{"bond": "O-H", "radicals_formed": "[N-]=[N+]=NC(=O)CC([O])CC=O + hydrogen atom ([H])", "enthalpy_of_homolysis_kcal_per_mol": 109.0}
{"bond": "C-O", "radicals_formed": "[N-]=[N+]=NC(=O)C[CH]CC=O + hydroxyl radical ([OH])", "enthalpy_of_homolysis_kcal_per_mol": 97.5}
{"bond": "C-H", "radicals_formed": "[N-]=[N+]=NC(=O)C[C](O)CC=O + hydrogen atom ([H])", "enthalpy_of_homolysis_kcal_per_mol": 94.6}
{"bond": "C-H", "radicals_formed": "[N-]=[N+]=NC(=O)[CH]C(O)CC=O + hydrogen atom ([H])", "enthalpy_of_homolysis_kcal_per_mol": 94.1}
{"bond": "C-H", "radicals_formed": "[N-]=[N+]=NC(=O)CC(O)[CH]C=O + hydrogen atom ([H])", "enthalpy_of_homolysis_kcal_per_mol": 92.2}
{"bond": "C-C", "radicals_formed": "[N-]=[N+]=N[C]=O + [CH2]C(O)CC=O", "enthalpy_of_homolysis_kcal_per_mol": 91.4}
{"bond": "C-H", "radicals_formed": "[N-]=[N+]=NC(=O)CC(O)C[C]=O + hydrogen atom ([H])", "enthalpy_of_homolysis_kcal_per_mol": 89.9}
{"bond": "C-C", "radicals_formed": "[CH2]C(O)CC(=O)N=[N+]=[N-] + formyl radical ([CH]=O)", "enthalpy_of_homolysis_kcal_per_mol": 84.9}
{"bond": "C-C", "radicals_formed": "[CH2]C(=O)N=[N+]=[N-] + O=CC[CH]O", "enthalpy_of_homolysis_kcal_per_mol": 82.6}
{"bond": "C-C", "radicals_formed": "[N-]=[N+]=NC(=O)C[CH]O + [CH2]C=O", "enthalpy_of_homolysis_kcal_per_mol": 80.2}
{"bond": "C-N", "radicals_formed": "[N]=[N+]=[N-] + O=[C]CC(O)CC=O", "enthalpy_of_homolysis_kcal_per_mol": 78.9}

**[N-]=[N+]=NC(=O)CC(O)CCN**

{"bond": "O-H", "radicals_formed": "[N-]=[N+]=NC(=O)CC([O])CCN + hydrogen atom ([H])", "enthalpy_of_homolysis_kcal_per_mol": 108.4}
{"bond": "N-H", "radicals_formed": "[N-]=[N+]=NC(=O)CC(O)CC[NH] + hydrogen atom ([H])", "enthalpy_of_homolysis_kcal_per_mol": 100.2}
{"bond": "C-H", "radicals_formed": "[N-]=[N+]=NC(=O)CC(O)[CH]CN + hydrogen atom ([H])", "enthalpy_of_homolysis_kcal_per_mol": 99.6}
{"bond": "C-O", "radicals_formed": "[N-]=[N+]=NC(=O)C[CH]CCN + hydroxyl radical ([OH])", "enthalpy_of_homolysis_kcal_per_mol": 97.3}
{"bond": "C-H", "radicals_formed": "[N-]=[N+]=NC(=O)[CH]C(O)CCN + hydrogen atom ([H])", "enthalpy_of_homolysis_kcal_per_mol": 91.7}
{"bond": "C-H", "radicals_formed": "[N-]=[N+]=NC(=O)CC(O)C[CH]N + hydrogen atom ([H])", "enthalpy_of_homolysis_kcal_per_mol": 91.1}
{"bond": "C-H", "radicals_formed": "[N-]=[N+]=NC(=O)C[C](O)CCN + hydrogen atom ([H])", "enthalpy_of_homolysis_kcal_per_mol": 91.1}
{"bond": "C-C", "radicals_formed": "[N-]=[N+]=N[C]=O + [CH2]C(O)CCN", "enthalpy_of_homolysis_kcal_per_mol": 89.7}
{"bond": "C-C", "radicals_formed": "[N-]=[N+]=NC(=O)C[CH]O + [CH2]CN", "enthalpy_of_homolysis_kcal_per_mol": 86.8}
{"bond": "C-N", "radicals_formed": "[CH2]CC(O)CC(=O)N=[N+]=[N-] + amino radical ([NH2])", "enthalpy_of_homolysis_kcal_per_mol": 85.1}
{"bond": "C-C", "radicals_formed": "[CH2]C(O)CC(=O)N=[N+]=[N-] + [CH2]N", "enthalpy_of_homolysis_kcal_per_mol": 83.1}
{"bond": "C-C", "radicals_formed": "[CH2]C(=O)N=[N+]=[N-] + NCC[CH]O", "enthalpy_of_homolysis_kcal_per_mol": 79.2}
{"bond": "C-N", "radicals_formed": "[N]=[N+]=[N-] + NCCC(O)C[C]=O", "enthalpy_of_homolysis_kcal_per_mol": 76.6}

**[N-]=[N+]=NC(=O)CC(O)Cc1ccccc1**

{"bond": "C-H", "radicals_formed": "[N-]=[N+]=NC(=O)CC(O)Cc1cc[c]cc1 + hydrogen atom ([H])", "enthalpy_of_homolysis_kcal_per_mol": 113.0}
{"bond": "C-H", "radicals_formed": "[N-]=[N+]=NC(=O)CC(O)Cc1c[c]ccc1 + hydrogen atom ([H])", "enthalpy_of_homolysis_kcal_per_mol": 112.6}
{"bond": "C-H", "radicals_formed": "[N-]=[N+]=NC(=O)CC(O)Cc1[c]cccc1 + hydrogen atom ([H])", "enthalpy_of_homolysis_kcal_per_mol": 112.5}
{"bond": "O-H", "radicals_formed": "[N-]=[N+]=NC(=O)CC([O])Cc1ccccc1 + hydrogen atom ([H])", "enthalpy_of_homolysis_kcal_per_mol": 109.3}
{"bond": "C-C", "radicals_formed": "[CH2]C(O)CC(=O)N=[N+]=[N-] + phenyl radical ([c]1ccccc1)", "enthalpy_of_homolysis_kcal_per_mol": 104.6}
{"bond": "C-O", "radicals_formed": "[N-]=[N+]=NC(=O)C[CH]Cc1ccccc1 + hydroxyl radical ([OH])", "enthalpy_of_homolysis_kcal_per_mol": 97.8}
{"bond": "C-H", "radicals_formed": "[N-]=[N+]=NC(=O)[CH]C(O)Cc1ccccc1 + hydrogen atom ([H])", "enthalpy_of_homolysis_kcal_per_mol": 95.2}
{"bond": "C-H", "radicals_formed": "[N-]=[N+]=NC(=O)C[C](O)Cc1ccccc1 + hydrogen atom ([H])", "enthalpy_of_homolysis_kcal_per_mol": 94.1}
{"bond": "C-H", "radicals_formed": "[N-]=[N+]=NC(=O)CC(O)[CH]c1ccccc1 + hydrogen atom ([H])", "enthalpy_of_homolysis_kcal_per_mol": 93.0}
{"bond": "C-C", "radicals_formed": "[N-]=[N+]=N[C]=O + [CH2]C(O)Cc1ccccc1", "enthalpy_of_homolysis_kcal_per_mol": 92.5}
{"bond": "C-C", "radicals_formed": "[CH2]C(=O)N=[N+]=[N-] + O[CH]Cc1ccccc1", "enthalpy_of_homolysis_kcal_per_mol": 84.3}
{"bond": "C-N", "radicals_formed": "[N]=[N+]=[N-] + O=[C]CC(O)Cc1ccccc1", "enthalpy_of_homolysis_kcal_per_mol": 79.4}
{"bond": "C-C", "radicals_formed": "[N-]=[N+]=NC(=O)C[CH]O + benzyl radical ([CH2]c1ccccc1)", "enthalpy_of_homolysis_kcal_per_mol": 75.6}